# Bond dissociation enthalpies (calculated, isolated molecules, 298.15 K, machine-learned potential, ±0.02 eV)

## COc1cccc(C(=O)OCS)c1

bond: radicals formed; bond dissociation enthalpy (eV)
- C-O: [CH3] + [O]c1cccc(C(=O)OCS)c1; 2.903
- C-O: C[O] + O=C(OCS)c1c[c]ccc1; 4.448
- C-C: COc1c[c]ccc1 + O=[C]OCS; 4.715
- C-O: COc1cccc([C]=O)c1 + [O]CS; 4.324
- C-O: COc1cccc(C([O])=O)c1 + [CH2]S; 3.608
- C-S: [CH2]OC(=O)c1cccc(OC)c1 + [SH]; 3.223
- C-H: [CH2]Oc1cccc(C(=O)OCS)c1 + [H]; 4.258
- C-H: COc1[c]ccc(C(=O)OCS)c1 + [H]; 4.918
- C-H: COc1c[c]cc(C(=O)OCS)c1 + [H]; 4.901
- C-H: COc1cc[c]c(C(=O)OCS)c1 + [H]; 4.975
- C-H: COc1cccc(C(=O)O[CH]S)c1 + [H]; 4.188
- S-H: COc1cccc(C(=O)OC[S])c1 + [H]; 3.809
- C-H: COc1[c]c(C(=O)OCS)ccc1 + [H]; 4.941

## CC1COC(C)S1

- C-C: [CH3] + CC1OC[CH]S1; 3.595
- C-C: CC1CO[CH]S1 + [CH3]; 3.651
- C-H: [CH2]C1COC(C)S1 + [H]; 4.367
- C-H: C[C]1COC(C)S1 + [H]; 3.993
- C-H: CC1[CH]OC(C)S1 + [H]; 4.138
- C-H: C[C]1OCC(C)S1 + [H]; 3.931
- C-H: [CH2]C1OCC(C)S1 + [H]; 4.433

## CC(=O)C=CC1CO1

- C-C: [CH3] + O=[C]C=CC1CO1; 3.697
- C-C: C[C]=O + [CH]=CC1CO1; 4.212
- C-C: [CH]=CC(C)=O + [CH]1CO1; 4.673
- C-H: [CH2]C(=O)C=CC1CO1 + [H]; 4.173
- C-H: CC(=O)[C]=CC1CO1 + [H]; 4.802
- C-H: CC(=O)C=[C]C1CO1 + [H]; 4.748
- C-H: CC(=O)C=C[C]1CO1 + [H]; 3.842
- C-H: CC(=O)C=CC1[CH]O1 + [H]; 4.489